# Electron affinities of radicals, computed (isolated molecules, 298.15 K, machine-learned potential, ±0.02 eV)

radical	anion	electron affinity (eV)
[NH]CC1COOC1	[NH-]CC1COOC1	1.183
NC(=O)[C]1COOC1	NC(=O)[C-]1COOC1	1.860
O=C(O)[C]1COOC1	O=C(O)[C-]1COOC1	2.070
[C]#CCC1OCOO1	[C-]#CCC1OCOO1	3.109
[NH]C(=O)C1COOC1	[NH-]C(=O)C1COOC1	3.274
[O]C(=O)C1COOC1	O=C([O-])C1COOC1	3.855